Heats of reaction (calculated, gas phase, 298.15 K, ±3 kJ/mol)

reaction: type | reaction enthalpy (kJ/mol)
- C[Si](C)(C)CNC(=O)Cc1ccco1 ⇌ C[Si](C)(C)C=NC(=O)Cc1ccco1 + hydrogen ([H][H]): reverse of the hydrogenation of the C=N bond | 153.4
- C[Si](C)(C)C=NC(=O)C(Cl)c1ccco1 + hydrogen chloride (Cl) ⇌ C[Si](C)(C)C=NC(=O)Cc1ccco1 + chlorine (ClCl): reverse of the chlorination of a saturated carbon | 100.1
- C[Si](C)(C)CC(=O)NCCl ⇌ C[Si](C)(C)CC(=O)N=CCl + hydrogen ([H][H]): reverse of the hydrogenation of the C=N bond | 140.3
- CC(=O)N=CCl + C[Si](C)(C)C ⇌ C[Si](C)(C)CC(=O)N=CCl + methane (C): reverse of the exchange of groups with methane | -16.3
- C[Si](C)(CCl)CC(=O)N=CO + hydrogen chloride (Cl) ⇌ C[Si](C)(C)CC(=O)N=CO + chlorine (ClCl): reverse of the chlorination of a saturated carbon | 104.0
- C[Si](C)(C)C(Cl)C(=O)N=CO + hydrogen chloride (Cl) ⇌ C[Si](C)(C)CC(=O)N=CO + chlorine (ClCl): reverse of the chlorination of a saturated carbon | 103.4
- Cc1ccc(C=NC(=O)C(Cl)S(C)(=O)=O)cc1 + hydrogen chloride (Cl) ⇌ Cc1ccc(C=NC(=O)CS(C)(=O)=O)cc1 + chlorine (ClCl): reverse of the chlorination of a saturated carbon | 95.1
- Cc1ccc(C=NC(=O)CS(C)(=O)=O)cc1Cl + hydrogen chloride (Cl) ⇌ Cc1ccc(C=NC(=O)CS(C)(=O)=O)cc1 + chlorine (ClCl): reverse of the chlorination of the aromatic ring | 123.9